**Calculated conformers (isolated molecules, atoms numbered as in the SMILES, hydrogens last, ±0.4 kJ/mol)**

COC[C@@H](NC=O)C(=O)O:

| conformer | shape | ΔE (kJ/mol) |
| --- | --- | --- |
| 1 | C1-O2-C3-C4 179°; O2-C3-C4-N5 -68°; C3-C4-N5-C6 -78°; C4-N5-C6-O7 2°; C3-C4-C8-O9 -121° | 0.00 |
| 2 | C1-O2-C3-C4 -170°; O2-C3-C4-N5 -45°; C3-C4-N5-C6 -160°; C4-N5-C6-O7 -4°; C3-C4-C8-O9 5°; hydrogen bond O10-H···O7 1.76 Å | 1.67 |
| 3 | C1-O2-C3-C4 -177°; O2-C3-C4-N5 -180°; C3-C4-N5-C6 -83°; C4-N5-C6-O7 1°; C3-C4-C8-O9 -88° | 9.91 |
| 4 | C1-O2-C3-C4 -179°; O2-C3-C4-N5 59°; C3-C4-N5-C6 58°; C4-N5-C6-O7 12°; C3-C4-C8-O9 100°; hydrogen bond O10-H···O7 1.69 Å | 10.89 |
| 5 | C1-O2-C3-C4 -176°; O2-C3-C4-N5 62°; C3-C4-N5-C6 73°; C4-N5-C6-O7 7°; C3-C4-C8-O9 17° | 13.23 |

C=C(C)[C@@H](CC#N)c1ccccc1:

| conformer | shape | ΔE (kJ/mol) |
| --- | --- | --- |
| 1 | C1-C2-C4-C5 -10°; C2-C4-C5-C6 -173°; C2-C4-C8-C9 129° | 0.00 |
| 2 | C1-C2-C4-C5 -9°; C2-C4-C5-C6 -64°; C2-C4-C8-C9 131° | 1.06 |
| 3 | C1-C2-C4-C5 -11°; C2-C4-C5-C6 -64°; C2-C4-C8-C9 124° | 1.29 |
| 4 | C1-C2-C4-C5 114°; C2-C4-C5-C6 -173°; C2-C4-C8-C9 70° | 5.54 |
| 5 | C1-C2-C4-C5 92°; C2-C4-C5-C6 53°; C2-C4-C8-C9 -98° | 9.28 |

O=C(O)C(=O)C1CC1:

| conformer | shape | ΔE (kJ/mol) |
| --- | --- | --- |
| 1 | O1-C2-O3-H9 180°; O1-C2-C4-O5 -179°; C2-C4-C6-C7 147°; hydrogen bond O3-H···O5 1.99 Å | 0.00 |
| 2 | O1-C2-O3-H9 180°; O1-C2-C4-O5 -180°; C2-C4-C6-C7 -35°; hydrogen bond O3-H···O5 1.94 Å | 5.25 |
| 3 | O1-C2-O3-H9 0°; O1-C2-C4-O5 180°; C2-C4-C6-C7 147° | 13.36 |